# Computed conformers of F[C@@H]1CCC[C@H]2CCCC[C@@H]2CC1 (isolated molecules, atoms numbered as in the SMILES, hydrogens last, from a machine-learned potential, ±0.1 kcal/mol)

{"conformer": "1", "shape": "C5 on C6 equatorial; C12 on C11 equatorial", "delta_e_kcal_per_mol": 0.00}
{"conformer": "2", "shape": "C5 on C6 equatorial; C12 on C11 equatorial", "delta_e_kcal_per_mol": 0.77}
{"conformer": "3", "shape": "differs in other angles", "delta_e_kcal_per_mol": 6.54}
{"conformer": "4", "shape": "differs in other angles", "delta_e_kcal_per_mol": 7.10}